## Bond dissociation enthalpies (calculated, isolated molecules, 298.15 K, some bonds left out, ±0.5 kcal/mol)

### C=CCOC(C)=O

bond	radicals formed	bond dissociation enthalpy (kcal/mol)
C-C	vinyl radical ([CH]=C) + [CH2]OC(C)=O	99.3
C-O	allyl radical ([CH2]C=C) + CC([O])=O	73.4
C-O	C=CC[O] + acetyl radical (C[C]=O)	99.9
C-C	C=CCO[C]=O + methyl radical ([CH3])	94.2
C-H	[CH]=CCOC(C)=O + hydrogen atom ([H])	111.3
C-H	C=[C]COC(C)=O + hydrogen atom ([H])	109.6
C-H	C=C[CH]OC(C)=O + hydrogen atom ([H])	83.2
C-H	[CH2]C(=O)OCC=C + hydrogen atom ([H])	98.5

### CC(=O)C1CCC(C#N)CC1

bond	radicals formed	bond dissociation enthalpy (kcal/mol)
C-C	methyl radical ([CH3]) + N#CC1CCC([C]=O)CC1	84.4
C-C	acetyl radical (C[C]=O) + N#CC1CC[CH]CC1	81.9
C-C	CC(=O)C1CC[CH]CC1 + [C]#N	120.3
C-H	[CH2]C(=O)C1CCC(C#N)CC1 + hydrogen atom ([H])	96.0
C-H	CC(=O)[C]1CCC(C#N)CC1 + hydrogen atom ([H])	89.1
C-H	CC(=O)C1[CH]CC(C#N)CC1 + hydrogen atom ([H])	99.8
C-H	CC(=O)C1C[CH]C(C#N)CC1 + hydrogen atom ([H])	100.1
C-H	CC(=O)C1CC[C](C#N)CC1 + hydrogen atom ([H])	90.9

### CNc1c(C#N)c(C)nc(C[N+](=O)[O-])c1C(F)F

bond	radicals formed	bond dissociation enthalpy (kcal/mol)
C-N	methyl radical ([CH3]) + Cc1nc(C[N+](=O)[O-])c(C(F)F)c([NH])c1C#N	75.7
C-N	C[NH] + Cc1nc(C[N+](=O)[O-])c(C(F)F)[c]c1C#N	103.7
C-C	CNc1[c]c(C)nc(C[N+](=O)[O-])c1C(F)F + [C]#N	128.9
C-C	CNc1c(C#N)[c]nc(C[N+](=O)[O-])c1C(F)F + methyl radical ([CH3])	102.1
C-C	CNc1c(C(F)F)[c]nc(C)c1C#N + [CH2][N+](=O)[O-]	95.5
C-C	CNc1[c]c(C[N+](=O)[O-])nc(C)c1C#N + F[CH]F	98.6
C-F	CNc1c(C#N)c(C)nc(C[N+](=O)[O-])c1[CH]F + fluorine atom ([F])	107.0
C-H	[CH2]Nc1c(C#N)c(C)nc(C[N+](=O)[O-])c1C(F)F + hydrogen atom ([H])	92.1
N-H	C[N]c1c(C#N)c(C)nc(C[N+](=O)[O-])c1C(F)F + hydrogen atom ([H])	93.6
C-H	[CH2]c1nc(C[N+](=O)[O-])c(C(F)F)c(NC)c1C#N + hydrogen atom ([H])	91.4
C-H	CNc1c(C#N)c(C)nc([CH][N+](=O)[O-])c1C(F)F + hydrogen atom ([H])	93.7
C-H	CNc1c(C#N)c(C)nc(C[N+](=O)[O-])c1[C](F)F + hydrogen atom ([H])	94.5

### COc1nc(C#N)c[nH]1

bond	radicals formed	bond dissociation enthalpy (kcal/mol)
C-O	methyl radical ([CH3]) + N#Cc1c[nH]c([O])n1	60.7
C-O	methoxy radical (C[O]) + N#Cc1c[nH][c]n1	111.7
C-C	COc1n[c]c[nH]1 + [C]#N	139.3
C-H	[CH2]Oc1nc(C#N)c[nH]1 + hydrogen atom ([H])	100.0
C-H	COc1nc(C#N)[c][nH]1 + hydrogen atom ([H])	121.9
N-H	COC1=NC(C#N)=C[N]1 + hydrogen atom ([H])	89.4